## Electron affinities of radicals (calculated, gas phase, 298.15 K, ±0.02 eV)

radical: anion, electron affinity (eV)
[O]C(=O)COc1nc(S(=O)(=O)c2ccccc2)nn1CO: O=C([O-])COc1nc(S(=O)(=O)c2ccccc2)nn1CO, 4.839
O=C(O)[CH]Oc1nc(S(=O)(=O)c2ccccc2)nn1CO: O=C(O)[CH-]Oc1nc(S(=O)(=O)c2ccccc2)nn1CO, 2.985
[O]C(=O)Cc1c[nH]nn1: O=C([O-])Cc1c[nH]nn1, 3.746
O=C(O)[CH]c1c[nH]nn1: O=C(O)[CH-]c1c[nH]nn1, 2.077
O=C(O)CC1=C[N]N=N1: O=C(O)Cc1c[n-]nn1, 4.145